**Bond strengths, computed (isolated molecules, 298.15 K, machine-learned potential, ±0.02 eV)**

O=C(O)C1CSC(F)S1:

bond,radicals formed,bond dissociation enthalpy (eV)
C-O,O=[C]C1CSC(F)S1 + [OH] (hydroxyl radical),4.747
O-H,[O]C(=O)C1CSC(F)S1 + [H] (hydrogen atom),4.681
C-F,O=C(O)C1CS[CH]S1 + [F] (fluorine atom),4.394
C-H,O=C(O)C1CS[C](F)S1 + [H] (hydrogen atom),4.134
C-H,O=C(O)C1[CH]SC(F)S1 + [H] (hydrogen atom),4.078
C-H,O=C(O)[C]1CSC(F)S1 + [H] (hydrogen atom),3.618
C-C,O=[C]O + FC1S[CH]CS1,3.570

NC(=O)CC[SiH3]:

bond,radicals formed,bond dissociation enthalpy (eV)
N-H,[NH]C(=O)CC[SiH3] + [H] (hydrogen atom),4.860
C-N,[NH2] (amino radical) + O=[C]CC[SiH3],4.270
C-H,NC(=O)C[CH][SiH3] + [H] (hydrogen atom),4.193
Si-H,NC(=O)CC[SiH2] + [H] (hydrogen atom),3.999
C-H,NC(=O)[CH]C[SiH3] + [H] (hydrogen atom),3.961
C-Si,[CH2]CC(N)=O + [SiH3],3.726
C-C,N[C]=O + [CH2]C[SiH3],3.691
C-C,[CH2]C(N)=O + [CH2][SiH3],3.624